Computed enthalpies of isomers (isolated molecules, 298.15 K)

C19H23NO2S (±1.4 kJ/mol):

isomer	relative enthalpy (kJ/mol)
COC(=O)c1cccc(/C=C(\c2ccc(SC)[nH]2)C(C)(C)C)c1	0.0
COC(=O)c1cccc(/C=C(/c2ccc(SC)[nH]2)C(C)(C)C)c1	34.8

C12H17F2NO3 (±3 kJ/mol):

isomer	relative enthalpy (kJ/mol)
CC(=O)[C@H]1C[C@H](C(=O)O)[C@]2(C(N)(F)F)CCC[C@H]12	0.0
C#C[C@H](OC(F)F)[C@H]1CCCCCC[C@@H]1[N+](=O)[O-]	582.0